Vibrations (calculated, gas phase, harmonic)

**C=C[C@@H]([SiH3])C[C@@H](C=C)C(N)=O, C8H15NOSi**

Harmonic vibrations (cm^-1): 29, 38, 72, 77, 88, 105, 144, 202, 220, 239, 261, 268, 307, 318, 433, 469, 476, 552, 589, 618, 626, 667, 682, 714, 804, 854, 900, 924, 939, 948, 954, 962, 964, 980, 1024, 1028, 1052, 1086, 1095, 1138, 1147, 1214, 1244, 1267, 1297, 1322, 1324, 1346, 1362, 1376, 1457, 1462, 1493, 1618, 1679, 1687, 1760, 2239, 2246, 2255, 3024, 3026, 3039, 3094, 3126, 3134, 3142, 3144, 3235, 3236, 3605, 3746
Zero-point energy: 133.2 kcal/mol
Entropy at 298.15 K (vibrations below 60 cm^-1 counted as 60): 495.5 J/(mol K)
Rotational constants (GHz): 1.292, 0.558, 0.463

**C=C[C@@H]([SiH3])C[C@H](C=C)C1CC1, C10H18Si**

Harmonic vibrations (cm^-1): 45, 62, 79, 83, 92, 114, 146, 181, 216, 236, 258, 293, 306, 391, 427, 488, 501, 595, 614, 654, 693, 773, 806, 826, 833, 886, 923, 928, 933, 940, 947, 957, 962, 965, 995, 1018, 1023, 1046, 1052, 1076, 1093, 1113, 1124, 1136, 1187, 1203, 1215, 1225, 1254, 1281, 1294, 1320, 1324, 1350, 1377, 1424, 1457, 1462, 1476, 1488, 1518, 1680, 1691, 2236, 2241, 2255, 3010, 3021, 3038, 3058, 3124, 3128, 3135, 3139, 3142, 3142, 3145, 3226, 3232, 3235, 3238
Zero-point energy: 155.5 kcal/mol
Entropy at 298.15 K (vibrations below 60 cm^-1 counted as 60): 489.9 J/(mol K)
Rotational constants (GHz): 1.203, 0.572, 0.491

**C=C[C@@H](Cc1ccccc1)C[C@@H]([SiH3])C=C, C14H20Si**

Harmonic vibrations (cm^-1): 24, 31, 43, 56, 69, 77, 115, 121, 146, 179, 230, 244, 282, 293, 320, 347, 377, 411, 472, 484, 518, 596, 598, 621, 629, 653, 700, 712, 757, 802, 828, 853, 860, 877, 922, 925, 929, 937, 940, 962, 962, 972, 987, 1003, 1017, 1018, 1023, 1024, 1050, 1070, 1096, 1103, 1112, 1141, 1172, 1193, 1199, 1223, 1239, 1253, 1286, 1313, 1322, 1324, 1333, 1347, 1361, 1374, 1381, 1457, 1463, 1485, 1488, 1490, 1533, 1632, 1654, 1679, 1693, 2238, 2244, 2257, 3010, 3025, 3032, 3037, 3058, 3085, 3121, 3126, 3140, 3143, 3160, 3170, 3184, 3192, 3205, 3234, 3234
Zero-point energy: 184.9 kcal/mol
Entropy at 298.15 K (vibrations below 60 cm^-1 counted as 60): 550.7 J/(mol K)
Rotational constants (GHz): 0.978, 0.268, 0.236

**C=C[C@@H](Cc1ccccc1)C[C@H]([SiH3])C=C, C14H20Si**

Harmonic vibrations (cm^-1): 24, 31, 54, 66, 72, 95, 99, 131, 160, 190, 232, 263, 268, 296, 346, 381, 396, 414, 481, 504, 511, 593, 606, 629, 642, 657, 705, 715, 770, 794, 809, 851, 862, 896, 910, 917, 934, 938, 941, 961, 963, 978, 989, 1005, 1016, 1020, 1028, 1030, 1035, 1052, 1070, 1106, 1117, 1141, 1171, 1177, 1200, 1229, 1234, 1244, 1277, 1312, 1327, 1331, 1340, 1363, 1368, 1376, 1392, 1451, 1467, 1488, 1490, 1498, 1533, 1631, 1654, 1678, 1690, 2239, 2246, 2249, 3017, 3023, 3032, 3050, 3064, 3083, 3134, 3140, 3142, 3152, 3170, 3171, 3185, 3194, 3206, 3230, 3237
Zero-point energy: 185.2 kcal/mol
Entropy at 298.15 K (vibrations below 60 cm^-1 counted as 60): 544.9 J/(mol K)
Rotational constants (GHz): 0.795, 0.301, 0.262